# Effects of one substituent, computed (isolated molecules, 298.15 K, ±2 kJ/mol)

## Bond dissociation enthalpy

substituent	molecule	product	bond dissociation enthalpy (kJ/mol)
phenyl	CSCCCCCc1ccccc1	CSCCCC[CH]c1ccccc1 + [H]	368
acetyl	CSCCCCCC(C)=O	CSCCCC[CH]C(C)=O + [H]	385
carbamoyl	CSCCCCCC(N)=O	CSCCCC[CH]C(N)=O + [H]	395
benzyl	CSCCCCCCc1ccccc1	CSCCCC[CH]Cc1ccccc1 + [H]	412
aminomethyl	CSCCCCCCN	CSCCCC[CH]CN + [H]	416

substituent	molecule	product	bond dissociation enthalpy (kJ/mol)
acetyl	CC(=O)[SiH2]CB(O)O	CC(=O)[SiH2][CH]B(O)O + [H]	412
trifluoromethoxy	OB(O)C[SiH2]OC(F)(F)F	OB(O)[CH][SiH2]OC(F)(F)F + [H]	412
benzyl	OB(O)C[SiH2]Cc1ccccc1	OB(O)[CH][SiH2]Cc1ccccc1 + [H]	413
methylsulfonyl	CS(=O)(=O)[SiH2]CB(O)O	CS(=O)(=O)[SiH2][CH]B(O)O + [H]	413
4-methoxyphenyl	COc1ccc([SiH2]CB(O)O)cc1	COc1ccc([SiH2][CH]B(O)O)cc1 + [H]	415

## Deprotonation enthalpy

substituent	molecule	product	deprotonation enthalpy (kJ/mol)
fluoro	[N-]=[N+]=CCC(=O)NCF	[N-]=[N+]=CCC(=O)[N-]CF	1448
acetoxy	CC(=O)OCNC(=O)CC=[N+]=[N-]	CC(=O)OC[N-]C(=O)CC=[N+]=[N-]	1448
dimethylamino	CN(C)CNC(=O)CC=[N+]=[N-]	CN(C)C[N-]C(=O)CC=[N+]=[N-]	1467
isopropyl	CC(C)CNC(=O)CC=[N+]=[N-]	CC(C)C[N-]C(=O)CC=[N+]=[N-]	1470
H	CNC(=O)CC=[N+]=[N-]	C[N-]C(=O)CC=[N+]=[N-]	1475